Calculated bond dissociation enthalpies (isolated molecules, 298.15 K, ±0.5 kcal/mol):

**OCCCC(CO)C(F)(F)F**

bond: radicals formed; bond dissociation enthalpy (kcal/mol)
C-O: [OH] + [CH2]CCC(CO)C(F)(F)F; 95.4
C-C: [CH2]O + [CH2]CC(CO)C(F)(F)F; 87.1
C-C: [CH2]CO + [CH2]C(CO)C(F)(F)F; 90.8
C-C: [CH2]CCO + OC[CH]C(F)(F)F; 92.6
C-C: OCCC[CH]C(F)(F)F + [CH2]O; 87.6
C-O: [CH2]C(CCCO)C(F)(F)F + [OH]; 95.0
C-C: OC[CH]CCCO + F[C](F)F; 98.6
C-F: OCCCC(CO)[C](F)F + [F]; 127.6
O-H: [O]CCCC(CO)C(F)(F)F + [H]; 106.3
C-H: O[CH]CCC(CO)C(F)(F)F + [H]; 94.7
C-H: OC[CH]CC(CO)C(F)(F)F + [H]; 97.6
C-H: OCC[CH]C(CO)C(F)(F)F + [H]; 97.2
C-H: OCCC[C](CO)C(F)(F)F + [H]; 97.0
C-H: O[CH]C(CCCO)C(F)(F)F + [H]; 93.4
O-H: [O]CC(CCCO)C(F)(F)F + [H]; 106.2

**OCCCC(F)F**

C-O: [OH] + [CH2]CCC(F)F; 94.5
C-C: [CH2]O + [CH2]CC(F)F; 86.9
C-C: [CH2]CO + [CH2]C(F)F; 92.5
C-C: [CH2]CCO + F[CH]F; 96.5
C-F: OCCC[CH]F + [F]; 121.8
O-H: [O]CCCC(F)F + [H]; 105.2
C-H: O[CH]CCC(F)F + [H]; 94.9
C-H: OC[CH]CC(F)F + [H]; 100.0
C-H: OCC[CH]C(F)F + [H]; 100.6
C-H: OCCC[C](F)F + [H]; 101.2